Bond dissociation enthalpies, calculated (gas phase, 298.15 K, machine-learned potential, ±1.9 kJ/mol):

CSn1cccc1

bond	radicals formed	bond dissociation enthalpy (kJ/mol)
N-S	C[S] + C1=C[N]C=C1	243.3
C-S	methyl radical ([CH3]) + [S]n1cccc1	268.4
C-H	[CH2]Sn1cccc1 + hydrogen atom ([H])	399.8
C-H	CSn1c[c]cc1 + hydrogen atom ([H])	497.5
C-H	CSn1[c]ccc1 + hydrogen atom ([H])	504.3

CS(=O)(=O)OCCN

bond	radicals formed	bond dissociation enthalpy (kJ/mol)
C-S	methyl radical ([CH3]) + NCCO[S](=O)=O	322.9
O-S	C[S](=O)=O + NCC[O]	342.4
C-C	[CH2]OS(C)(=O)=O + [CH2]N	353.8
C-N	[CH2]COS(C)(=O)=O + amino radical ([NH2])	367.5
C-H	CS(=O)(=O)OC[CH]N + hydrogen atom ([H])	371.9
C-O	CS([O])(=O)=O + [CH2]CN	375.0
C-H	CS(=O)(=O)O[CH]CN + hydrogen atom ([H])	419.4
N-H	CS(=O)(=O)OCC[NH] + hydrogen atom ([H])	425.1
C-H	[CH2]S(=O)(=O)OCCN + hydrogen atom ([H])	437.6

CC(C)c1cc(Cl)cc(CN)c1

bond	radicals formed	bond dissociation enthalpy (kJ/mol)
C-N	[CH2]c1cc(Cl)cc(C(C)C)c1 + amino radical ([NH2])	306.2
C-C	methyl radical ([CH3]) + C[CH]c1cc(Cl)cc(CN)c1	320.6
C-H	CC(C)c1cc(Cl)cc([CH]N)c1 + hydrogen atom ([H])	333.8
C-H	C[C](C)c1cc(Cl)cc(CN)c1 + hydrogen atom ([H])	363.6
C-C	CC(C)c1c[c]cc(Cl)c1 + [CH2]N	398.9
C-Cl	CC(C)c1c[c]cc(CN)c1 + chlorine atom ([Cl])	406.1
N-H	CC(C)c1cc(Cl)cc(C[NH])c1 + hydrogen atom ([H])	418.6
C-C	isopropyl radical (C[CH]C) + NCc1c[c]cc(Cl)c1	422.1
C-H	[CH2]C(C)c1cc(Cl)cc(CN)c1 + hydrogen atom ([H])	425.1
C-H	CC(C)c1[c]c(CN)cc(Cl)c1 + hydrogen atom ([H])	471.1
C-H	CC(C)c1[c]c(Cl)cc(CN)c1 + hydrogen atom ([H])	476.6
C-H	CC(C)c1cc(Cl)[c]c(CN)c1 + hydrogen atom ([H])	479.3

C=CC1CS1

bond	radicals formed	bond dissociation enthalpy (kJ/mol)
C-H	C=C[C]1CS1 + hydrogen atom ([H])	382.4
C-H	C=CC1[CH]S1 + hydrogen atom ([H])	422.8
C-C	vinyl radical ([CH]=C) + [CH]1CS1	436.0
C-H	C=[C]C1CS1 + hydrogen atom ([H])	447.9
C-H	[CH]=CC1CS1 + hydrogen atom ([H])	469.9